A distorted molecule, computed positions (Å), displacements from the relaxed shape (Å), forces (kcal/mol/Å, ±0.2) and work on the way back, half of force times distance (kcal/mol). Atoms in the order of the SMILES, hydrogens last

# N#CC/C=C/C=N\c1ccc([N+](=O)[O-])cc1

atom x y z dx dy dz Fx Fy Fz work
N1 -0.382 2.824 1.962 -0.057 -0.100 -0.108 108.6 -107.3 150.9 5.9
C2 0.235 2.126 2.849 0.104 -0.043 0.033 -141.2 126.3 -198.8 13.3
C3 0.657 1.026 3.619 -0.050 -0.162 -0.115 71.7 144.8 115.7 20.2
C4 1.019 -0.162 3.042 0.077 -0.012 -0.051 -73.2 49.3 -131.6 -0.2
C5 0.670 -0.449 1.797 0.002 0.007 -0.024 36.7 -50.2 42.6 0.7
C6 0.898 -1.783 1.316 -0.040 0.013 0.012 24.0 -2.3 67.6 0.1
N7 0.721 -2.168 0.148 0.001 0.051 0.028 22.6 -31.0 -31.5 1.2
C8 0.327 -1.298 -0.820 0.153 0.047 0.019 -141.8 19.2 -24.8 10.6
C9 -1.185 -1.210 -0.988 0.017 0.136 0.085 72.0 -22.6 -38.3 2.6
C10 -1.790 -0.611 -2.108 -0.048 -0.085 -0.058 -44.4 76.1 2.7 2.2
C11 -1.049 0.317 -2.898 -0.157 0.038 -0.105 128.3 -158.5 135.8 20.2
N12 -1.680 0.977 -3.856 -0.221 -0.171 -0.030 476.4 76.0 -75.3 58.0
O13 -0.820 1.676 -4.605 -0.135 -0.152 -0.121 -13.6 -35.6 20.0 -2.4
O14 -2.707 1.143 -3.958 -0.033 0.002 0.012 -489.3 40.0 -32.0 -7.9
C15 0.539 0.148 -2.653 0.059 -0.138 -0.064 -158.4 40.9 -36.8 6.3
C16 1.102 -0.489 -1.656 0.090 0.045 -0.050 -13.0 -59.1 61.1 3.4
H17 0.008 1.087 4.526 -0.032 0.007 -0.065 17.0 -18.3 -8.3 0.1
H18 1.780 1.655 4.002 0.134 0.070 -0.120 -61.3 -46.4 -6.1 5.4
H19 1.379 -0.841 3.564 0.009 0.062 -0.181 79.3 -137.6 115.2 14.3
H20 0.243 0.278 1.274 0.003 -0.003 0.121 -41.9 60.6 -61.3 3.9
H21 1.284 -2.455 2.160 -0.080 0.054 0.153 -13.9 7.7 -36.9 2.1
H22 -1.715 -2.002 -0.539 0.123 -0.009 -0.054 -15.2 -10.3 24.1 1.5
H23 -2.990 -0.422 -2.240 -0.187 0.078 0.003 68.5 -29.5 12.3 7.5
H24 0.994 0.837 -3.203 -0.111 -0.090 -0.014 54.6 55.7 -54.8 5.2
H25 2.089 -0.509 -1.334 0.011 0.045 0.094 47.5 12.2 -11.7 0.0

Sum of the work: 174.1 kcal/mol. Energy above the relaxed shape: 177.3 kcal/mol